Proton affinities of O=C(O)c1ccc(C(=O)O)s1, calculated (isolated molecules, 298.15 K, machine-learned potential, ±0.5 kcal/mol)

ion formed,atom,proton affinity (kcal/mol)
O=C(O)c1ccc(C(O)=[OH+])s1,O,193.1